## Bond lengths and angles of C=C[C@@H](OC)OC(=O)C[N+](=O)[O-], calculated (gas phase, atoms numbered as in the SMILES, hydrogens last)

| bond | length (Å) |
| --- | --- |
| C1=C2 | 1.330 |
| C2-C3 | 1.488 |
| C3-O4 | 1.371 |
| O4-C5 | 1.421 |
| C3-O6 | 1.470 |
| O6-C7 | 1.334 |
| C7=O8 | 1.199 |
| C7-C9 | 1.516 |
| C9-N10 | 1.484 |
| N10=O11 | 1.219 |
| N10-O12 | 1.220 |

| angle | value (degrees) |
| --- | --- |
| C1-C2-C3 | 122.2 |
| C2-C3-O4 | 109.6 |
| C2-C3-O6 | 108.8 |
| O4-C3-O6 | 106.6 |
| C3-O4-C5 | 113.3 |
| C3-O6-C7 | 116.0 |
| O6-C7-O8 | 126.5 |
| O6-C7-C9 | 108.7 |
| O8-C7-C9 | 124.8 |
| C7-C9-N10 | 109.2 |
| C9-N10-O11 | 117.3 |
| C9-N10-O12 | 116.6 |
| O11-N10-O12 | 126.2 |